Geometry, calculated (gas phase, Å, at the energy minimum)

**O=C(Br)CC(=O)c1ccc(Cl)cc1, C9H6BrClO2**

19
C9H6BrClO2
O 1.813 1.575 -2.341
Cl -1.490 1.715 3.832
C 0.198 1.226 1.791
C -1.778 -0.172 1.928
H -2.697 -0.430 2.433
C -0.986 0.863 2.417
H 0.795 2.031 2.191
H 1.517 0.832 0.167
C 1.358 -0.756 -1.922
Br -0.548 0.738 -3.480
C -0.181 -0.505 0.147
H -1.958 -1.667 0.395
H 1.456 -1.443 -2.760
C -1.368 -0.855 0.796
O -0.343 -2.313 -1.362
C 0.595 0.540 0.649
C 1.117 0.628 -2.467
H 2.289 -0.726 -1.355
C 0.211 -1.280 -1.059

Rotational constants (GHz): 1.000, 0.244, 0.233

**C=CC(=C=O)CC1CC1, C8H10O**

19
C8H10O
H -2.871 -1.065 -0.730
H 2.488 1.638 0.362
C 3.056 0.779 0.035
O 0.180 -2.904 -0.695
H 0.089 1.235 -0.336
C -2.196 -0.226 -0.669
C 1.048 -0.654 -0.090
C 2.476 -0.400 -0.223
H -1.772 0.089 -1.612
H 3.090 -1.229 -0.552
H -3.340 0.718 0.990
C -1.322 -0.098 0.548
C -2.475 0.840 0.356
H 0.453 0.814 1.329
C 0.084 0.409 0.383
H -1.448 -0.859 1.307
C 0.581 -1.849 -0.415
H 4.122 0.900 -0.081
H -2.245 1.861 0.092

Rotational constants (GHz): 2.343, 1.159, 0.818

**N#Cc1cnnc(C(=O)N(C(=O)C2CCC2)c2ccccc2)n1, C16H13N5O2**

36
C16H13N5O2
H -3.021 4.212 -1.876
N -0.405 0.289 0.507
C 1.366 -0.895 -3.545
C 2.066 -2.083 3.996
H -1.155 4.724 -0.336
C -1.121 1.353 -0.137
H 1.528 -0.024 -4.178
C 0.330 -3.709 4.626
N 2.452 -0.962 3.400
H 0.069 2.874 0.782
C 0.811 -0.138 -1.603
C -2.180 1.054 -0.984
C 0.317 -0.772 2.620
N 1.557 -0.289 2.687
H -0.345 -1.769 -2.495
C -1.438 3.698 -0.521
H -2.467 0.024 -1.138
N 0.058 -4.671 5.207
C 0.029 -0.787 -2.783
C -0.660 0.089 1.863
H 2.817 -2.626 4.550
H 2.997 -0.154 -2.150
H 1.542 -1.797 -4.125
N -0.172 -1.845 3.240
H -0.774 -0.200 -3.221
C 0.430 -0.578 -0.220
C -2.860 2.089 -1.617
C -2.489 3.409 -1.387
O -1.560 0.638 2.446
O 0.792 -1.632 0.256
C 0.739 -2.517 3.927
H -3.682 1.864 -2.280
H 2.279 -1.728 -1.735
C -0.749 2.669 0.106
H 0.803 0.946 -1.690
C 2.095 -0.759 -2.192

Rotational constants (GHz): 0.435, 0.170, 0.142

**OC(O)([SiH3])CS, C2H8O2SSi**

14
C2H8O2SSi
H 0.880 1.858 0.615
H -2.249 1.079 -0.851
Si -1.739 0.615 0.453
H 2.571 -0.330 -1.186
H 0.033 -0.461 -1.829
C 0.092 0.127 0.244
S 2.007 -1.514 -0.922
O 0.521 -0.359 1.487
H -2.533 -0.536 0.919
C 0.302 -0.892 -0.868
H -0.317 -1.769 -0.686
H 1.370 -0.802 1.333
O 0.854 1.269 -0.143
H -1.792 1.716 1.433

Rotational constants (GHz): 4.384, 1.276, 1.239

**CC(=O)C[C@@H]1C(=O)NC(=O)[C@@H]1P(C)C, C9H14NO3P**

28
C9H14NO3P
C -0.350 -1.410 0.203
H -0.369 3.062 1.000
N -0.145 -1.088 2.503
H -0.888 -0.580 -4.331
O 0.407 -1.647 -2.428
C -1.325 -0.310 -3.375
C -0.269 2.000 1.221
H -0.324 -1.143 3.492
H -2.393 -0.524 -3.368
H 0.003 -2.417 -0.033
C -1.047 -1.516 1.547
H 2.648 1.669 1.329
C 2.378 1.875 0.295
C -0.629 -1.040 -2.261
H 3.117 1.427 -0.368
H 1.779 -0.911 -0.001
H -1.203 0.761 -3.206
C 0.883 -0.527 0.483
H -1.272 1.574 1.253
O -2.163 -1.913 1.770
C -1.294 -0.983 -0.902
H 0.200 1.891 2.199
P 0.717 1.235 -0.129
H -1.694 0.020 -0.739
H 2.378 2.951 0.120
C 1.040 -0.582 1.984
H -2.157 -1.655 -0.916
O 1.974 -0.220 2.658

Rotational constants (GHz): 0.760, 0.552, 0.402

**CC(=O)C[C@@H]1C(=O)NC(=O)[C@H]1P(C)C, C9H14NO3P**

28
C9H14NO3P
O 1.248 -0.429 -2.834
O -1.220 1.535 -1.712
H 1.800 -2.499 0.892
C -0.251 3.711 -1.736
H 1.097 2.195 0.211
H 0.526 3.903 -2.477
C 0.855 0.174 -0.502
P 0.402 -0.877 2.064
N -0.338 -1.525 -1.576
C -1.001 -1.373 -0.369
H 0.183 -3.177 1.202
H -1.213 4.023 -2.128
C -0.272 -0.309 0.425
C 0.646 -0.586 -1.802
O -1.970 -2.011 -0.041
H -1.696 -0.396 3.175
C 0.984 -2.560 1.612
H 1.374 -3.039 2.510
H -0.690 -2.126 -2.305
H -1.770 -1.982 2.379
H 1.813 1.899 -1.358
H -0.867 -1.770 3.902
H 1.825 -0.157 -0.118
H 0.000 4.288 -0.846
C 0.944 1.671 -0.736
H -0.988 0.485 0.639
C -0.279 2.241 -1.421
C -1.140 -1.307 2.954

Rotational constants (GHz): 0.946, 0.439, 0.395